# Geometry, calculated (gas phase, Å, at the energy minimum)

38
C14H18N2O4
H -1.8768 2.9040 1.7979
C -1.2798 0.3363 1.1830
C -1.1344 1.5496 0.2635
C -0.2802 -0.7809 0.9015
H -2.2960 -0.0488 1.0904
H -0.0961 1.8883 0.2473
H -1.2696 2.0805 -1.8263
C -3.6454 2.1391 -0.7987
O 1.5194 0.3817 -1.3650
H 1.1972 -0.3627 2.4080
H -3.4069 3.0163 -1.4162
O -3.3869 2.4110 0.5495
C -1.5384 1.2419 -1.1742
N 3.6030 -2.4138 -0.8078
C -5.1202 1.8057 -0.8982
C 2.1424 -1.4465 0.8542
C 2.7234 -1.4773 -0.4222
N 3.1989 -0.5310 -2.5715
C 2.4086 -0.4493 -1.4835
H -0.2863 -1.0322 -0.1591
H 2.9961 0.0667 -3.3501
H -1.1649 0.6654 2.2206
H 2.0913 -2.4891 2.7234
H -5.4339 0.9404 -0.2924
H -1.7585 3.6195 0.1765
C 1.1486 -0.4185 1.3175
C 3.4029 -3.4536 1.3277
H 3.8423 -1.2988 -2.6442
H -0.5831 -1.6831 1.4382
H 3.6921 -4.2540 1.9927
H 4.6368 -4.1159 -0.3124
C 3.9293 -3.3792 0.0443
O -5.8906 2.4290 -1.5812
C -2.0036 2.7086 0.7353
C 2.5119 -2.4727 1.7261
H 1.4130 0.5558 0.9182
O -2.9483 1.0192 -1.2564
H -1.0574 0.3485 -1.5566

Structure: NC(=O)c1ncccc1CCC[C@@H]1CO[C@H](C=O)OC1

20
C6H11NO2
C -0.8752 0.0604 0.2489
H 1.6608 0.3809 1.5357
H 0.0714 2.0054 -0.3104
H -0.5688 -0.1196 2.4154
H -0.6094 -1.6485 1.5504
H 1.7775 -1.3677 1.7592
H 2.2489 -0.4085 -0.7108
H -1.7098 -0.5280 -0.1410
H -0.9589 0.6627 -2.3697
N 0.2260 0.1674 -0.7198
O -0.6620 2.4515 0.1648
H 1.1050 -1.7573 -0.5703
C 1.3011 -0.7173 -0.2722
C -0.2669 -0.6166 1.4971
H -0.5795 -1.0670 -2.2466
C -1.4305 1.4422 0.5855
O -2.4493 1.6023 1.2001
H 0.6650 0.0911 -2.7584
C 1.2404 -0.5795 1.2373
C -0.1859 -0.0538 -2.0954

Structure: CN1CCC[C@H]1C(=O)O

54
C19H30FNO2S
C -1.0579 0.9568 1.5678
O 0.9666 -1.1762 -0.8357
H 2.9509 -5.6600 -3.0066
C -0.7255 1.2959 4.0785
H 2.3267 2.7044 -3.4720
C 0.3641 2.4697 -0.6000
H -1.7099 -1.5545 2.3991
H -0.1446 -1.2072 3.1403
C 0.2475 -0.0377 -1.0251
H 1.1715 4.8742 -1.7203
H -1.0822 0.9906 5.0633
H 0.3467 1.1024 4.0429
C -0.3050 -4.1788 -2.7409
C 1.2627 -3.5069 -1.2259
H 2.1125 -3.5887 -0.5674
C 0.6852 2.7931 -2.0696
H 0.9932 1.5105 1.9132
C -2.9793 0.7480 3.1816
C -1.4448 2.3888 1.1968
C 0.4385 0.7925 1.3038
H 3.0694 -6.9419 -2.0134
C -1.2078 -0.9728 3.1745
C 0.7319 -4.6026 -1.9804
O -0.6994 0.0100 -1.7651
H 0.7532 4.5024 -3.3920
H 1.0366 -6.4269 -0.9403
N 2.7098 -5.9994 -2.0842
H -3.3070 0.3047 4.1229
H -0.5136 4.6178 -2.1794
C -1.4774 0.5232 2.9944
C 0.8074 1.0663 -0.1649
H 0.7905 -0.2018 1.5743
F -1.0398 -4.9320 -3.5647
H 0.7227 -6.6077 -2.6616
H -0.8836 2.3709 3.9889
H -3.2327 1.8067 3.2113
H -0.0182 2.2365 -2.6936
C 0.5066 4.2821 -2.3535
H 2.8367 2.8354 -1.7903
H 1.8920 0.9845 -0.2442
H 2.2468 1.2971 -2.4264
H -0.9149 3.0878 1.8523
C 2.1021 2.3769 -2.4570
C 1.2545 -6.0028 -1.9220
C 0.5984 -2.3460 -1.4521
H -1.3644 3.7478 -0.4591
S -0.7052 -2.5050 -2.5916
H -3.5482 0.2826 2.3743
H -1.5848 -1.3062 4.1423
H 0.9638 3.1541 0.0167
H -1.7247 2.0921 -0.9163
H -2.5108 2.5526 1.3514
C -1.1084 2.7076 -0.2585
H -1.5985 0.2889 0.8834

Structure: CC(C)[C@H]1CC[C@H](C(C)(C)C)C[C@H]1C(=O)Oc1cc(CN)c(F)s1

19
C7H8N2O2
C 1.3687 0.7369 -2.3650
C -0.0161 0.8070 -2.3525
C -1.9034 -0.9169 2.9926
H 1.5432 1.3476 -4.1639
C 1.2691 -0.0356 -0.1022
N -0.7519 0.4788 -1.2895
H 1.7257 -0.3753 0.8109
C 2.0174 0.3078 -1.2137
C -0.1221 0.0667 -0.1938
H -0.5595 1.1396 -3.2304
H -2.8148 -1.1037 2.4289
H -1.9649 -0.1277 0.6061
H -1.7001 -1.7545 3.6522
C -0.6988 -0.7040 2.1089
N -0.9980 -0.2560 0.8515
H 3.0958 0.2464 -1.1997
O 0.4345 -0.8965 2.5058
H -2.0473 -0.0281 3.6056
O 2.1226 1.0674 -3.4520

Structure: CC(=O)Nc1ccc(O)cn1

31
C9H16N2O3S
C -1.7339 0.7169 -1.4999
O 2.9598 -1.9044 -0.4499
H -2.4257 1.5584 -1.4822
H -0.3552 2.9032 4.0812
H -3.7935 -1.3958 -1.7461
H -0.6285 2.7352 -0.1765
H -0.0205 1.5858 -2.3116
H 1.8533 -3.4289 -2.0517
C 0.6129 -0.2542 -1.4330
H 1.0588 2.2544 -0.2791
H 1.8747 0.2134 1.0203
H 0.3246 -0.9048 -2.2570
O 1.4414 -3.1201 1.1089
H -1.6466 1.8763 3.2490
C -0.2638 0.9983 -1.4205
H -1.1244 0.7373 1.2130
C -0.0919 1.0884 1.1129
C 0.2240 1.9631 2.2858
H 1.6492 0.0530 -1.5851
C -0.6365 2.2650 3.2564
S 1.6590 -2.3898 -0.1013
N -2.1827 -0.4696 -1.5936
C 0.0381 1.8705 -0.1956
N 1.1333 -3.3248 -1.3517
C 0.8372 -0.1287 1.0865
H 0.7862 -4.2115 -1.0168
H 0.7368 -0.6989 2.0089
H -0.4601 -1.4723 -0.0072
C 0.5255 -1.0179 -0.1159
O -3.5845 -0.4625 -1.6700
H 1.2327 2.3652 2.3217

Structure: C=C[C@H]1C[C@H](/C=N/O)C[C@@H](S(N)(=O)=O)C1